Geometry, calculated (gas phase, Å, at the energy minimum)

CC(=O)OCNC(=O)c1cccc(CO)c1, C11H13NO4

Rotational constants (GHz): 1.205, 0.212, 0.205

29
CC(=O)OCNC(=O)c1cccc(CO)c1
C 0.6490 1.9809 4.5579
C 0.8912 2.3080 3.1173
O 1.9624 2.2724 2.5603
O -0.2495 2.6493 2.4937
C -0.0823 2.9983 1.1052
N 0.2974 1.8920 0.2987
C -0.6483 1.0689 -0.2537
O -1.8402 1.3000 -0.1695
C -0.1245 -0.1263 -0.9839
C 1.1873 -0.2295 -1.4401
C 1.5948 -1.3702 -2.1261
C 0.7005 -2.4068 -2.3511
C -0.6185 -2.3114 -1.9016
C -1.5828 -3.4437 -2.1416
O -1.5127 -3.9575 -3.4621
C -1.0227 -1.1657 -1.2297
H 0.2188 2.8446 5.0600
H 1.5849 1.7004 5.0269
H -0.0691 1.1670 4.6286
H 0.6727 3.7756 1.0386
H -1.0568 3.3475 0.7891
H 1.2411 1.5639 0.4023
H 1.8901 0.5800 -1.2990
H 2.6104 -1.4445 -2.4875
H 1.0124 -3.2920 -2.8881
H -2.5969 -3.1187 -1.8961
H -1.3401 -4.2860 -1.4948
H -1.7261 -3.2440 -4.0670
H -2.0426 -1.0524 -0.8869

CC(C)CNc1cccc(C(C)C)c1, C13H21N

Rotational constants (GHz): 1.020, 0.382, 0.320

35
CC(C)CNc1cccc(C(C)C)c1
C -1.3213 -1.3459 -3.1896
C -1.7255 -0.3340 -2.1270
C -2.7778 0.6290 -2.6588
C -2.2620 -1.0331 -0.8757
N -1.3356 -1.9250 -0.2075
C -0.1560 -1.4476 0.3528
C 0.9084 -2.3287 0.5731
C 2.0702 -1.8823 1.1838
C 2.2029 -0.5574 1.5836
C 1.1544 0.3365 1.3699
C 1.2653 1.7829 1.7957
C 2.4294 2.4861 1.1007
C 1.3888 1.9067 3.3132
C -0.0120 -0.1152 0.7569
H -0.9291 -0.8460 -4.0749
H -2.1829 -1.9431 -3.4977
H -0.5485 -2.0225 -2.8243
H -0.8387 0.2372 -1.8402
H -2.4158 1.1593 -3.5391
H -3.0540 1.3704 -1.9082
H -3.6828 0.0884 -2.9447
H -3.1384 -1.6256 -1.1488
H -2.6093 -0.2868 -0.1588
H -1.2199 -2.8114 -0.6687
H 0.8146 -3.3643 0.2704
H 2.8827 -2.5772 1.3470
H 3.1189 -0.2255 2.0531
H 0.3410 2.2801 1.4906
H 2.3401 2.4142 0.0173
H 2.4584 3.5407 1.3763
H 3.3802 2.0379 1.3897
H 2.3032 1.4279 3.6650
H 0.5471 1.4319 3.8157
H 1.4229 2.9553 3.6105
H -0.8190 0.5874 0.5987

C#C[C@@]1(OC)CC[C@@H](C(=O)OC)CSC1, C11H16O3S

Rotational constants (GHz): 0.931, 0.299, 0.271

31
C#C[C@@]1(OC)CC[C@@H](C(=O)OC)CSC1
C 3.1976 0.4201 -2.0624
C 2.4924 0.8061 -1.1634
C 1.6194 1.2502 -0.0574
O 1.9304 2.5851 0.3174
C 1.7305 3.5625 -0.6860
C 0.1474 1.1281 -0.4727
C -0.4025 -0.3017 -0.5188
C -1.1416 -0.7276 0.7625
C -1.8972 -1.9995 0.4481
O -1.4540 -3.1150 0.5588
O -3.1296 -1.7381 -0.0172
C -3.8758 -2.8996 -0.4012
C -0.2468 -0.9756 1.9719
S 0.7490 0.4347 2.4993
C 1.9727 0.4133 1.1787
H 3.8245 0.0855 -2.8515
H 0.6719 3.7118 -0.9048
H 2.2569 3.2982 -1.6058
H 2.1414 4.4868 -0.2913
H -0.4286 1.7270 0.2340
H 0.0395 1.5823 -1.4568
H -1.1162 -0.3682 -1.3409
H 0.3904 -1.0199 -0.7432
H -1.8728 0.0460 1.0005
H -4.8385 -2.5299 -0.7341
H -3.9916 -3.5699 0.4460
H -3.3662 -3.4263 -1.2037
H -0.8613 -1.2328 2.8349
H 0.4123 -1.8222 1.7813
H 2.9015 0.8127 1.5813
H 2.1448 -0.6243 0.8967

CC(C)(C)CC(=O)c1nnsc1Cl, C8H11ClN2OS

Rotational constants (GHz): 1.087, 0.402, 0.328

24
CC(C)(C)CC(=O)c1nnsc1Cl
C -0.7793 -0.3016 -1.2918
C -0.0738 0.9448 -0.7596
C -1.1076 1.9289 -0.2196
C 0.7063 1.6025 -1.8953
C 0.9482 0.5755 0.3421
C 0.3320 -0.1775 1.4910
O -0.2302 0.3795 2.4120
C 0.4076 -1.6670 1.4663
N 1.1799 -2.3069 0.5360
N 1.1701 -3.5881 0.6108
S 0.1752 -4.1229 1.8622
C -0.2402 -2.5446 2.3115
Cl -1.2983 -2.2154 3.5907
H -0.0616 -1.0419 -1.6464
H -1.4008 -0.7689 -0.5257
H -1.4323 -0.0304 -2.1220
H -1.6837 1.5002 0.5991
H -0.6262 2.8348 0.1505
H -1.7993 2.2112 -1.0145
H 1.2280 2.4938 -1.5440
H 0.0292 1.9005 -2.6968
H 1.4444 0.9154 -2.3107
H 1.3645 1.4952 0.7544
H 1.7480 -0.0169 -0.1004

C/C=C\C(=O)CC(C)C, C8H14O

Rotational constants (GHz): 3.997, 0.735, 0.676

23
C/C=C\C(=O)CC(C)C
C -1.6109 0.9748 3.2512
C -0.1667 0.6338 3.0963
C 0.5208 0.4416 1.9610
C -0.0149 0.5258 0.5798
O -1.0902 1.0245 0.3053
C 0.9038 -0.0278 -0.4910
C 0.2745 -0.1529 -1.8701
C -0.7816 -1.2512 -1.8900
C 1.3493 -0.4224 -2.9156
H -2.1457 0.9284 2.3106
H -2.0705 0.3058 3.9788
H -1.7066 1.9867 3.6502
H 0.3891 0.5172 4.0209
H 1.5658 0.1656 2.0366
H 1.7732 0.6393 -0.5217
H 1.2897 -0.9956 -0.1536
H -0.2139 0.7964 -2.0986
H -1.2404 -1.3273 -2.8756
H -1.5688 -1.0555 -1.1648
H -0.3280 -2.2178 -1.6588
H 1.8716 -1.3567 -2.6997
H 0.9106 -0.5099 -3.9094
H 2.0896 0.3775 -2.9419

CC(C)(C)[C@@H]1C[C@@H](CN)OC1=O, C9H17NO2

Rotational constants (GHz): 1.522, 0.671, 0.599

29
CC(C)(C)[C@@H]1C[C@@H](CN)OC1=O
C 1.4021 1.9569 0.6720
C 0.3420 1.0065 1.2288
C -0.9496 1.7781 1.4939
C 0.8596 0.4195 2.5423
C 0.1198 -0.1261 0.2069
C -0.1669 0.2980 -1.2317
C -1.1167 -0.7760 -1.7662
C -0.4524 -1.8624 -2.5884
N 0.6098 -2.5066 -1.8224
O -1.7152 -1.3773 -0.6023
C -1.0423 -1.0517 0.5313
O -1.3758 -1.4952 1.5933
H 1.0632 2.4588 -0.2346
H 2.3230 1.4189 0.4401
H 1.6372 2.7243 1.4104
H -1.7072 1.1323 1.9369
H -1.3568 2.2150 0.5808
H -0.7552 2.5957 2.1889
H 1.0435 1.2224 3.2578
H 0.1437 -0.2765 2.9719
H 1.8010 -0.1090 2.3811
H 1.0037 -0.7690 0.2092
H 0.7375 0.3567 -1.8325
H -0.6616 1.2682 -1.2569
H -1.9346 -0.3466 -2.3436
H -0.0124 -1.3899 -3.4680
H -1.2252 -2.5558 -2.9354
H 1.1818 -3.0785 -2.4273
H 0.2040 -3.1305 -1.1364